Calculated positions (bohr) and forces (hartree/bohr, ±0.00018), a distorted molecule. Atoms in the order of the SMILES, hydrogens last

**C=CCC[C@H](CO)c1ccc(OC)cc1**

Energy above the relaxed shape: 0.0936 hartree

atom  x (bohr)  y (bohr)  z (bohr)  Fx (hartree/bohr)  Fy (hartree/bohr)  Fz (hartree/bohr)
C1    -2.977    -3.936    -4.179    0.0028             -0.0320            -0.0362
C2    -3.711    -4.738    -1.899    0.0328             -0.0620            -0.0800
C3    -4.284    -3.201    0.092     -0.0427            0.0649             0.0946
C4    -2.497    -3.441    2.415     0.0303             -0.0378            -0.0109
C5    0.383     -2.808    1.865     -0.0474            -0.0314            -0.0637
C6    2.049     -3.476    3.994     0.0322             0.1122             -0.0086
O7    1.593     -1.941    6.172     -0.0079            -0.0081            0.0119
C8    0.602     -0.149    0.883     0.0602             -0.0364            -0.0512
C9    -0.486    1.842     2.068     -0.0028            0.0648             0.0097
C10   0.025     4.384     1.243     -0.0638            -0.0135            0.0626
C11   1.506     4.798     -0.786    -0.0003            0.0578             -0.0041
O12   1.935     7.194     -1.433    -0.0076            0.0527             -0.0054
C13   3.354     7.859     -3.675    0.0057             0.0092             0.0537
C14   2.535     2.987     -2.107    0.0278             -0.1709            -0.0077
C15   2.282     0.244     -1.326    -0.0760            0.1235             0.0709
H16   -2.929    -2.011    -4.794    -0.0002            0.0116             0.0054
H17   -2.530    -5.320    -5.782    -0.0060            0.0190             0.0294
H18   -3.623    -6.790    -1.668    -0.0042            0.0041             0.0051
H19   -4.296    -1.199    -0.541    -0.0007            -0.0091            0.0056
H20   -6.278    -3.586    0.879     0.0260             0.0046             -0.0121
H21   -3.084    -2.329    3.941     -0.0144            0.0207             0.0204
H22   -2.524    -5.438    3.198     -0.0022            0.0183             -0.0125
H23   0.806     -4.173    0.135     0.0003             0.0260             0.0343
H24   1.777     -5.218    4.506     -0.0156            -0.0994            0.0323
H25   4.030     -3.198    3.508     0.0026             -0.0041            -0.0070
H26   1.810     -0.174    5.836     0.0030             -0.0030            -0.0083
H27   -1.661    1.677     3.775     0.0047             -0.0052            -0.0125
H28   -1.085    5.998     2.233     0.0284             -0.0284            -0.0206
H29   5.228     7.118     -3.313    0.0082             0.0038             -0.0108
H30   3.351     9.956     -3.766    -0.0005            -0.0181            0.0010
H31   2.519     7.031     -5.248    -0.0129            -0.0127            -0.0318
H32   3.786     3.018     -3.627    0.0149             0.0219             -0.0247
H33   3.098     -1.185    -2.292    0.0251             -0.0432            -0.0287